Computed enthalpies of isomers (gas phase, 298.15 K):

C17H28BrNO2 (±0.3 kcal/mol)

isomer                                                         relative enthalpy (kcal/mol)
CN([C@@H]1CCC[C@@H]1Br)[C@H]1CCC[C@@H]2CC[C@@H]2C[C@H]1C(=O)O  7.3
CN([C@@H]1CCC[C@@H]1Br)[C@H]1CCC[C@H]2CC[C@@H]2C[C@H]1C(=O)O   3.4
CN([C@@H]1CCC[C@@H]1Br)[C@H]1CCC[C@H]2CC[C@H]2C[C@@H]1C(=O)O   2.3
CN([C@@H]1CCC[C@@H]1Br)[C@@H]1CCC[C@H]2CC[C@H]2C[C@H]1C(=O)O   0.0

C13H23NO4 (±0.8 kcal/mol)

isomer                                                      relative enthalpy (kcal/mol)
CO[C@@H]1[C@H](CCO)C[C@@H]([N+](=O)[O-])C[C@@H]2CCC[C@H]21  72.5
C[C@@H]1CC[C@H]1OCCO[C@]1(C(=O)O)CCCN1C                     30.8
CCO[C@@H]1CC[C@H](C(C)=O)[C@](OCC)(C(N)=O)C1                0.0

C9H13NO3 (±0.2 kcal/mol)

isomer                                   relative enthalpy (kcal/mol)
O=C1CC[C@@H](C2CC2)C[C@@H]1[N+](=O)[O-]  1.1
O=C1CC[C@@H](C2CC2)C[C@H]1[N+](=O)[O-]   0.0

C12H20O (±0.6 kcal/mol)

isomer                            relative enthalpy (kcal/mol)
COC[C@@H]1C=CCC[C@H]1C1CCC1       33.1
CC(=O)C/C=C(\C1CC1)C(C)(C)C       26.8
OCC[C@@H]1CCC=C[C@@H]1C1CCC1      25.5
CC(=O)C/C(=C/C(C)(C)C)C1CC1       25.2
CC(=O)[C@@H]1C=CCC[C@H]1C(C)(C)C  0.1
CC(=O)C[C@@H]1CCC=C1C(C)(C)C      0.0